## Calculated tautomeric equilibria (gas phase, 298.15 K, ±0.016 eV)

tautomer A: tautomer B | ΔH (A to B) (eV) | ΔG (A to B) (eV) | B at equilibrium (%)
NC(=O)CC=CC1CC1: NC(O)=CC=CC1CC1 | 0.848 | 0.842 | <1
NC(=O)CC=CC1CC1: N=C(O)CC=CC1CC1 | 0.504 | 0.513 | <1
NC(=O)CC=CC=O: N=C(O)C=CC=CO | 0.657 | 0.710 | <1
NC(=O)CC=CC=O: NC(O)=CC=CC=O | 0.632 | 0.663 | <1
NC(=O)CC=CC=O: N=C(O)C=CCC=O | 0.572 | 0.605 | <1
NC(=O)CC=CC=O: NC(=O)C=CC=CO | 0.176 | 0.237 | <1
NC(=O)CC=CCO: N=C(O)CC=CCO | 0.542 | 0.500 | <1
NC(=O)CC=CCO: NC(O)=CC=CCO | 0.826 | 0.769 | <1
NC(=O)CC=CCl: N=C(O)CC=CCl | 0.524 | 0.520 | <1
NC(=O)CC=CCl: NC(O)=CC=CCl | 0.748 | 0.742 | <1